Geometry, computed (isolated molecules, Å, at the energy minimum)

Brc1cnccc1C1CC1, C8H8BrN:

Rotational constants (GHz): 1.122, 0.928, 0.527

18
C8H8BrN
Br -1.331 -2.634 -0.545
C 0.221 -1.593 -0.282
C 1.454 -2.156 -0.587
N 2.605 -1.500 -0.443
C 2.535 -0.251 0.021
C 1.344 0.382 0.354
C 0.131 -0.287 0.202
C -1.177 0.327 0.531
C -1.957 1.027 -0.553
C -1.359 1.814 0.578
H 1.507 -3.169 -0.962
H 3.478 0.266 0.139
H 1.362 1.390 0.741
H -1.775 -0.255 1.220
H -1.482 1.110 -1.519
H -3.025 0.878 -0.574
H -2.023 2.208 1.332
H -0.511 2.441 0.349

CC[C@@H]1CC[C@H]2[C@@H](C[C@@H]3CSC[C@@H](C(=O)OC)C3)COC[C@@H]12, C18H30O3S:

Rotational constants (GHz): 0.576, 0.108, 0.098

52
C18H30O3S
C -0.219 -3.303 5.024
C -0.906 -3.663 3.714
C -1.582 -2.472 3.044
C -2.458 -2.893 1.843
C -2.192 -1.861 0.746
C -0.705 -1.556 0.944
C -0.112 -0.352 0.206
C -0.472 -0.378 -1.278
C 0.119 0.748 -2.130
C -0.354 0.575 -3.569
S 0.177 1.912 -4.661
C 1.949 1.732 -4.378
C 2.306 1.858 -2.899
C 1.998 3.241 -2.358
O 1.471 3.471 -1.299
O 2.432 4.201 -3.188
C 2.179 5.535 -2.733
C 1.645 0.777 -2.046
C -0.516 0.958 0.869
O -0.199 0.959 2.250
C -0.936 -0.034 2.931
C -0.581 -1.442 2.473
H 0.536 -2.531 4.878
H -0.944 -2.925 5.745
H 0.273 -4.168 5.466
H -0.182 -4.092 3.015
H -1.653 -4.439 3.898
H -2.207 -1.978 3.796
H -3.512 -2.980 2.106
H -2.131 -3.876 1.492
H -2.422 -2.241 -0.249
H -2.796 -0.965 0.903
H -0.154 -2.448 0.623
H 0.975 -0.427 0.314
H -1.561 -0.342 -1.377
H -0.158 -1.342 -1.696
H -0.262 1.707 -1.772
H -1.443 0.568 -3.615
H 0.003 -0.376 -3.976
H 2.438 2.505 -4.966
H 2.273 0.758 -4.748
H 3.393 1.750 -2.815
H 1.110 5.691 -2.610
H 2.575 6.185 -3.504
H 2.678 5.712 -1.784
H 1.951 0.923 -1.011
H 2.034 -0.196 -2.366
H -1.593 1.137 0.737
H 0.024 1.798 0.435
H -0.717 0.084 3.993
H -2.011 0.147 2.790
H 0.443 -1.651 2.791

CC[C@@H]1CC[C@H]2[C@@H](C[C@@H]3CSC[C@@H](C(=O)OC)C3)COC[C@H]12, C18H30O3S:

Rotational constants (GHz): 0.469, 0.132, 0.111

52
C18H30O3S
C 3.548 0.140 -4.500
C 2.120 0.522 -4.136
C 1.592 -0.165 -2.880
C 0.053 -0.035 -2.776
C -0.259 0.144 -1.291
C 0.901 1.023 -0.838
C 1.181 1.257 0.655
C 0.846 0.076 1.565
C -0.628 -0.029 1.961
C -0.969 1.010 3.025
S -2.724 1.021 3.453
C -2.837 -0.705 3.965
C -2.398 -1.661 2.857
C -3.314 -1.592 1.651
O -2.951 -1.609 0.502
O -4.606 -1.557 2.012
C -5.525 -1.485 0.917
C -0.942 -1.442 2.451
C 2.677 1.593 0.785
O 3.173 2.244 -0.366
C 3.285 1.348 -1.470
C 2.112 0.367 -1.509
H 4.250 0.375 -3.701
H 3.617 -0.931 -4.692
H 3.880 0.662 -5.396
H 1.461 0.249 -4.964
H 2.026 1.606 -4.028
H 1.854 -1.223 -2.956
H -0.262 0.862 -3.316
H -0.463 -0.882 -3.226
H -1.242 0.583 -1.119
H -0.239 -0.822 -0.781
H 0.769 2.006 -1.303
H 0.607 2.129 0.980
H 1.160 -0.851 1.075
H 1.446 0.147 2.481
H -1.249 0.172 1.088
H -0.746 2.018 2.677
H -0.384 0.832 3.932
H -2.210 -0.858 4.845
H -3.873 -0.879 4.244
H -2.503 -2.681 3.242
H -6.510 -1.441 1.367
H -5.429 -2.363 0.283
H -5.331 -0.594 0.326
H -0.684 -2.151 1.665
H -0.309 -1.668 3.315
H 2.855 2.264 1.625
H 3.249 0.672 0.968
H 4.242 0.818 -1.405
H 3.305 1.987 -2.351
H 2.377 -0.506 -0.905

ON[C@@]1(O)C[C@H]1/N=N/[C@@H]1CCSCN1, C7H14N4O2S:

Rotational constants (GHz): 1.541, 0.286, 0.256

28
C7H14N4O2S
O 0.840 -2.424 -0.584
N -0.001 -2.312 -1.750
C 0.677 -1.473 -2.679
O 1.902 -1.916 -3.163
C -0.150 -0.656 -3.600
C 0.535 0.014 -2.430
N -0.264 0.311 -1.286
N 0.367 0.913 -0.401
C -0.403 0.933 0.849
C -0.187 2.246 1.581
C -0.926 2.267 2.913
S -0.377 0.942 4.017
C -0.621 -0.421 2.838
N 0.066 -0.252 1.573
H 0.393 -1.856 0.064
H -0.009 -3.257 -2.119
H 2.458 -2.059 -2.390
H -1.220 -0.768 -3.519
H 0.257 -0.461 -4.579
H 1.422 0.613 -2.586
H -1.463 0.776 0.631
H 0.883 2.392 1.742
H -0.546 3.062 0.950
H -0.744 3.198 3.445
H -2.003 2.176 2.758
H -1.686 -0.535 2.639
H -0.262 -1.320 3.334
H 1.061 -0.136 1.752